Conformers (calculated, isolated molecules, atoms numbered as in the SMILES, hydrogens last, machine-learned potential, ±0.004 eV)

**COC(=O)c1ccc(-c2ccc(F)cc2)s1**

| conformer | shape | energy above the lowest (eV) |
| --- | --- | --- |
| 1 | C1-O2-C3-O4 -1°; O2-C3-C5-C6 179°; C7-C8-C9-C10 -153° | 0.000 |
| 2 | C1-O2-C3-O4 0°; O2-C3-C5-C6 0°; C7-C8-C9-C10 30° | 0.008 |

**CO/C(CCN)=N/CC(C)C**

| conformer | shape | energy above the lowest (eV) |
| --- | --- | --- |
| 1 | C1-O2-C3-C4 -177°; O2-C3-C4-C5 78°; C3-C4-C5-N6 63°; C4-C5-N6-H19 -59°; C3-N7-C8-C9 -118° | 0.000 |
| 2 | C1-O2-C3-C4 -179°; O2-C3-C4-C5 -12°; C3-C4-C5-N6 -65°; C4-C5-N6-H19 74°; C3-N7-C8-C9 154° | 0.010 |
| 3 | C1-O2-C3-C4 -178°; O2-C3-C4-C5 71°; C3-C4-C5-N6 60°; C4-C5-N6-H19 -57°; C3-N7-C8-C9 158° | 0.014 |
| 4 | C1-O2-C3-C4 177°; O2-C3-C4-C5 -85°; C3-C4-C5-N6 180°; C4-C5-N6-H19 -67°; C3-N7-C8-C9 -169° | 0.022 |
| 5 | C1-O2-C3-C4 -177°; O2-C3-C4-C5 84°; C3-C4-C5-N6 -180°; C4-C5-N6-H19 174°; C3-N7-C8-C9 170° | 0.029 |

**CO/C(CCN)=N\CC(C)C**

| conformer | shape | energy above the lowest (eV) |
| --- | --- | --- |
| 1 | C1-O2-C3-C4 2°; O2-C3-C4-C5 177°; C3-C4-C5-N6 -68°; C4-C5-N6-H19 -172°; C3-N7-C8-C9 175° | 0.000 |
| 2 | C1-O2-C3-C4 4°; O2-C3-C4-C5 -178°; C3-C4-C5-N6 66°; C4-C5-N6-H19 59°; C3-N7-C8-C9 178° | 0.029 |
| 3 | C1-O2-C3-C4 2°; O2-C3-C4-C5 -179°; C3-C4-C5-N6 178°; C4-C5-N6-H19 71°; C3-N7-C8-C9 -179° | 0.079 |
| 4 | C1-O2-C3-C4 16°; O2-C3-C4-C5 82°; C3-C4-C5-N6 65°; C4-C5-N6-H19 64°; C3-N7-C8-C9 -176° | 0.084 |

**OC[C@@H]1OC[C@@]1(F)C#CC[C@@H]1CCN[C@@H]1/C=N\c1cnn[nH]1**

| conformer | shape | energy above the lowest (eV) |
| --- | --- | --- |
| 1 | H23-O1-C2-C3 -59°; O1-C2-C3-O4 42°; C9-C10-C11-C12 -173°; N14-C15-C16-N17 169°; C16-N17-C18-C19 -28°; hydrogen bond N22-H···O4 1.88 Å | 0.000 |
| 2 | H23-O1-C2-C3 -79°; O1-C2-C3-O4 -171°; C9-C10-C11-C12 66°; N14-C15-C16-N17 90°; C16-N17-C18-C19 143°; hydrogen bond O1-H···N17 2.01 Å; hydrogen bond N22-H···N14 2.18 Å | 0.136 |
| 3 | H23-O1-C2-C3 55°; O1-C2-C3-O4 -62°; C9-C10-C11-C12 -173°; N14-C15-C16-N17 142°; C16-N17-C18-C19 34° | 0.147 |
| 4 | H23-O1-C2-C3 56°; O1-C2-C3-O4 -63°; C9-C10-C11-C12 -63°; N14-C15-C16-N17 -44°; C16-N17-C18-C19 -166°; hydrogen bond N22-H···N14 1.85 Å | 0.215 |
| 5 | H23-O1-C2-C3 -166°; O1-C2-C3-O4 -173°; C9-C10-C11-C12 -170°; N14-C15-C16-N17 147°; C16-N17-C18-C19 -47° | 0.245 |

**OC[C@@H]1OC[C@@]1(F)C#CC[C@@H]1CCN[C@H]1/C=N/c1cnn[nH]1**

| conformer | shape | energy above the lowest (eV) |
| --- | --- | --- |
| 1 | H23-O1-C2-C3 62°; O1-C2-C3-O4 -65°; C9-C10-C11-C12 -180°; N14-C15-C16-N17 2°; C16-N17-C18-C19 -173°; hydrogen bond N22-H···O4 1.88 Å | 0.000 |
| 2 | H23-O1-C2-C3 59°; O1-C2-C3-O4 -62°; C9-C10-C11-C12 -178°; N14-C15-C16-N17 13°; C16-N17-C18-C19 5°; hydrogen bond N14-H···N17 2.24 Å | 0.145 |
| 3 | H23-O1-C2-C3 150°; O1-C2-C3-O4 179°; C9-C10-C11-C12 -179°; N14-C15-C16-N17 0°; C16-N17-C18-C19 -95° | 0.170 |
| 4 | H23-O1-C2-C3 56°; O1-C2-C3-O4 -62°; C9-C10-C11-C12 -174°; N14-C15-C16-N17 67°; C16-N17-C18-C19 44° | 0.190 |
| 5 | H23-O1-C2-C3 72°; O1-C2-C3-O4 53°; C9-C10-C11-C12 179°; N14-C15-C16-N17 -1°; C16-N17-C18-C19 -17° | 0.213 |

**OC[C@@H]1OC[C@@]1(F)C#CC[C@H]1CCN[C@@H]1/C=N\c1cnn[nH]1**

| conformer | shape | energy above the lowest (eV) |
| --- | --- | --- |
| 1 | H23-O1-C2-C3 79°; O1-C2-C3-O4 -167°; C9-C10-C11-C12 -70°; N14-C15-C16-N17 82°; C16-N17-C18-C19 127°; hydrogen bond O1-H···N20 2.16 Å; hydrogen bond N14-H···O4 2.28 Å; hydrogen bond N22-H···N14 2.16 Å | 0.000 |
| 2 | H23-O1-C2-C3 -76°; O1-C2-C3-O4 -82°; C9-C10-C11-C12 -62°; N14-C15-C16-N17 132°; C16-N17-C18-C19 -53°; hydrogen bond O1-H···N20 2.05 Å | 0.016 |
| 3 | H23-O1-C2-C3 -82°; O1-C2-C3-O4 -180°; C9-C10-C11-C12 -62°; N14-C15-C16-N17 146°; C16-N17-C18-C19 129°; hydrogen bond O1-H···N21 2.02 Å | 0.043 |
| 4 | H23-O1-C2-C3 57°; O1-C2-C3-O4 -63°; C9-C10-C11-C12 -178°; N14-C15-C16-N17 117°; C16-N17-C18-C19 -63° | 0.070 |
| 5 | H23-O1-C2-C3 -73°; O1-C2-C3-O4 174°; C9-C10-C11-C12 -64°; N14-C15-C16-N17 142°; C16-N17-C18-C19 -55° | 0.126 |